Bonds broken and formed, computed (gas phase, 298.15 K, bond dissociation enthalpies in kcal/mol, machine-learned potential, ±0.6 kcal/mol):

O=CCC(CCO)N=O + O → O=NO + O=CCCCCO; broken N-C in O=CCC(CCO)N=O 39.3, O-H in O 118.6; formed N-O in O=NO 49.6, C-H in O=CCCCCO 96.8; ΔH 157.9 - 146.4 = 11.5 kcal/mol

O=NC(CBr)c1ccc(Cl)cc1 + CCl → C + O=NC(CBr)c1ccc(Cl)c(Cl)c1; broken H-C in O=NC(CBr)c1ccc(Cl)cc1 114.7, C-Cl in CCl 83.6; formed H-C in C 104.7, C-Cl in O=NC(CBr)c1ccc(Cl)c(Cl)c1 96.3; ΔH 198.3 - 201.0 = -2.7 kcal/mol

O=NC(CC1CCC1)OC(F)(F)F + Cl → O=NC(Cl)(CC1CCC1)OC(F)(F)F + [H][H]; broken C-H in O=NC(CC1CCC1)OC(F)(F)F 73.1, Cl-H in Cl 103.0; formed C-Cl in O=NC(Cl)(CC1CCC1)OC(F)(F)F 52.6, H-H in [H][H] 104.1; ΔH 176.1 - 156.7 = 19.4 kcal/mol